Effects of one substituent, calculated (gas phase, 298.15 K, ±2 kJ/mol):

Hydrolysis of the C(=O)-O bond with O

| substituent | molecule | product | reaction enthalpy (kJ/mol) |
| --- | --- | --- | --- |
| chloro | O=C(OC[N+](=O)[O-])C(O)Cl | O=C(O)C(O)Cl + O=[N+]([O-])CO | -5 |
| mercapto | O=C(OC[N+](=O)[O-])C(O)S | O=C(O)C(O)S + O=[N+]([O-])CO | -3 |
| hydroxy | O=C(OC[N+](=O)[O-])C(O)O | O=C(O)C(O)O + O=[N+]([O-])CO | -4 |
| trifluoromethyl | O=C(OC[N+](=O)[O-])C(O)C(F)(F)F | O=C(O)C(O)C(F)(F)F + O=[N+]([O-])CO | -6 |
| aminomethyl | NCC(O)C(=O)OC[N+](=O)[O-] | NCC(O)C(=O)O + O=[N+]([O-])CO | -6 |
| formyl | O=CC(O)C(=O)OC[N+](=O)[O-] | O=CC(O)C(=O)O + O=[N+]([O-])CO | -10 |
| vinyl | C=CC(O)C(=O)OC[N+](=O)[O-] | C=CC(O)C(=O)O + O=[N+]([O-])CO | -4 |
| H | O=C(CO)OC[N+](=O)[O-] | O=C(O)CO + O=[N+]([O-])CO | -4 |

Proton affinity

| substituent | molecule | product | proton affinity (kJ/mol) |
| --- | --- | --- | --- |
| methoxycarbonyl | COC(=O)c1cccnc1CO | COC(=O)c1ccc[nH+]c1CO | 955 |
| methyl | Cc1cccnc1CO | Cc1ccc[nH+]c1CO | 962 |
| methoxy | COc1cccnc1CO | COc1ccc[nH+]c1CO | 967 |
| trifluoromethyl | OCc1ncccc1C(F)(F)F | OCc1[nH+]cccc1C(F)(F)F | 923 |
| methylsulfonyl | CS(=O)(=O)c1cccnc1CO | CS(=O)(=O)c1ccc[nH+]c1CO | 926 |
| acetyl | CC(=O)c1cccnc1CO | CC(=O)c1ccc[nH+]c1CO | 952 |
| acetoxy | CC(=O)Oc1cccnc1CO | CC(=O)Oc1ccc[nH+]c1CO | 953 |
| aminomethyl | NCc1cccnc1CO | NCc1ccc[nH+]c1CO | 973 |